Octopus cut from copper chloride, Cu10Cl10, computed

Root-mean-square spreads of the atoms along three axes (Å): as cut 3.8 × 1.5 × 1.4, relaxed 2.7 × 1.9 × 1.3

Energy released: 8.3 eV, ±2%